# Bond strengths, computed (isolated molecules, 298.15 K, from a machine-learned potential, ±1.8 kJ/mol)

## C=C([SiH3])C=CCC(=O)O

{"bond": "O-H", "radicals_formed": "C=C([SiH3])C=CCC([O])=O + [H] (hydrogen atom)", "bond_dissociation_enthalpy_kj_per_mol": 459}
{"bond": "C-H", "radicals_formed": "C=C([SiH3])C=[C]CC(=O)O + [H] (hydrogen atom)", "bond_dissociation_enthalpy_kj_per_mol": 457}
{"bond": "C-O", "radicals_formed": "C=C([SiH3])C=CC[C]=O + [OH] (hydroxyl radical)", "bond_dissociation_enthalpy_kj_per_mol": 457}
{"bond": "C-H", "radicals_formed": "[CH]=C([SiH3])C=CCC(=O)O + [H] (hydrogen atom)", "bond_dissociation_enthalpy_kj_per_mol": 456}
{"bond": "C-C", "radicals_formed": "C=[C][SiH3] + [CH]=CCC(=O)O", "bond_dissociation_enthalpy_kj_per_mol": 452}
{"bond": "C-H", "radicals_formed": "C=C([SiH3])[C]=CCC(=O)O + [H] (hydrogen atom)", "bond_dissociation_enthalpy_kj_per_mol": 424}
{"bond": "C-C", "radicals_formed": "[CH]=CC(=C)[SiH3] + [CH2]C(=O)O", "bond_dissociation_enthalpy_kj_per_mol": 405}
{"bond": "Si-H", "radicals_formed": "C=C([SiH2])C=CCC(=O)O + [H] (hydrogen atom)", "bond_dissociation_enthalpy_kj_per_mol": 381}
{"bond": "C-Si", "radicals_formed": "C=[C]C=CCC(=O)O + [SiH3]", "bond_dissociation_enthalpy_kj_per_mol": 359}
{"bond": "C-H", "radicals_formed": "C=C([SiH3])C=C[CH]C(=O)O + [H] (hydrogen atom)", "bond_dissociation_enthalpy_kj_per_mol": 323}
{"bond": "C-C", "radicals_formed": "[CH2]C=CC(=C)[SiH3] + O=[C]O", "bond_dissociation_enthalpy_kj_per_mol": 305}

## C=C([SiH3])C=CCl

{"bond": "C-H", "radicals_formed": "[CH]=C([SiH3])C=CCl + [H] (hydrogen atom)", "bond_dissociation_enthalpy_kj_per_mol": 457}
{"bond": "C-H", "radicals_formed": "C=C([SiH3])C=[C]Cl + [H] (hydrogen atom)", "bond_dissociation_enthalpy_kj_per_mol": 454}
{"bond": "C-C", "radicals_formed": "C=[C][SiH3] + [CH]=CCl", "bond_dissociation_enthalpy_kj_per_mol": 453}
{"bond": "C-H", "radicals_formed": "C=C([SiH3])[C]=CCl + [H] (hydrogen atom)", "bond_dissociation_enthalpy_kj_per_mol": 427}
{"bond": "C-Cl", "radicals_formed": "[CH]=CC(=C)[SiH3] + [Cl] (chlorine atom)", "bond_dissociation_enthalpy_kj_per_mol": 396}
{"bond": "Si-H", "radicals_formed": "C=C([SiH2])C=CCl + [H] (hydrogen atom)", "bond_dissociation_enthalpy_kj_per_mol": 381}
{"bond": "C-Si", "radicals_formed": "C=[C]C=CCl + [SiH3]", "bond_dissociation_enthalpy_kj_per_mol": 357}

## C=CC(=C)Br

{"bond": "C-C", "radicals_formed": "[CH]=C (vinyl radical) + C=[C]Br", "bond_dissociation_enthalpy_kj_per_mol": 476}
{"bond": "C-H", "radicals_formed": "[CH]=CC(=C)Br + [H] (hydrogen atom)", "bond_dissociation_enthalpy_kj_per_mol": 471}
{"bond": "C-H", "radicals_formed": "[CH]=C(Br)C=C + [H] (hydrogen atom)", "bond_dissociation_enthalpy_kj_per_mol": 464}
{"bond": "C-H", "radicals_formed": "C=[C]C(=C)Br + [H] (hydrogen atom)", "bond_dissociation_enthalpy_kj_per_mol": 433}
{"bond": "C-Br", "radicals_formed": "C=[C]C=C + [Br] (bromine atom)", "bond_dissociation_enthalpy_kj_per_mol": 298}